Reaction thermochemistry (computed, gas phase, 298.15 K, machine-learned potential, ±1 kcal/mol)

reaction: type | reaction enthalpy (kcal/mol) | Gibbs energy of reaction (kcal/mol)
- CS(=O)(=O)N1CCC(c2ccccc2)CC1=O + ClCl ⇌ CS(=O)(=O)N1CCC(c2ccccc2)C(Cl)C1=O + Cl: chlorination of a saturated carbon | -25.5 | -25.3
- CS(=O)(=O)N1CCC(c2ccccc2)CC1=O + ClCl ⇌ CS(=O)(=O)N1CCC(c2cccc(Cl)c2)CC1=O + Cl: chlorination of the aromatic ring | -28.9 | -28.9
- CS(=O)(=O)N1CCC(c2ccccc2)CC1=O + O[N+](=O)[O-] ⇌ CS(=O)(=O)N1CCC(c2ccccc2[N+](=O)[O-])CC1=O + O: nitration of the aromatic ring with nitric acid | -26.7 | -25.4
- CS(=O)(=O)N1CCC(c2ccccc2)CC1=O + O[N+](=O)[O-] ⇌ CS(=O)(=O)N1CCC(c2ccc([N+](=O)[O-])cc2)CC1=O + O: nitration of the aromatic ring with nitric acid | -29.6 | -28.6